**Weakest bonds of unstable molecules (computed, gas phase, 298.15 K, from a machine-learned potential, ±0.02 eV)**

molecule: weakest bond; bond dissociation enthalpy (eV)
O=[N+]([O-])N1CC1: N-N; 1.782
OOC1CCCC1C1CC1: O-O; 1.899
CN(C)C1CN([N+](=O)[O-])CCO1: N-N; 2.053